**Reaction enthalpies from bond strengths (calculated, gas phase, 298.15 K, bond dissociation enthalpies in kcal/mol, machine-learned potential, ±0.6 kcal/mol)**

COC(=O)OCc1ccncc1 + chlorine, ClCl → hydrogen chloride, Cl + O=C(OCCl)OCc1ccncc1
Broken: H-C in COC(=O)OCc1ccncc1 100.1, Cl-Cl in chlorine, ClCl 57.8
Formed: H-Cl in hydrogen chloride, Cl 103.0, C-Cl in O=C(OCCl)OCc1ccncc1 82.9
ΔH = 157.9 - 185.9 = -28.0 kcal/mol